**Geometry and vibrations of O=C[C@H]1CCCC[C@]1(O)Br, C7H11BrO2 (computed, isolated molecules, Å, at the energy minimum)**

Harmonic vibrations (cm^-1): 87, 109, 151, 178, 230, 259, 308, 317, 324, 365, 414, 484, 494, 669, 688, 771, 787, 844, 871, 900, 928, 941, 995, 1016, 1061, 1084, 1102, 1125, 1158, 1190, 1253, 1289, 1299, 1322, 1361, 1366, 1378, 1384, 1392, 1425, 1468, 1481, 1490, 1494, 1505, 1761, 2956, 3027, 3040, 3052, 3061, 3065, 3084, 3093, 3101, 3121, 3652
Zero-point energy: 109.7 kcal/mol
Entropy at 298.15 K (vibrations below 60 cm^-1 counted as 60): 410.4 J/(mol K)
Rotational constants (GHz): 1.349, 0.798, 0.602

21
C7H11BrO2
O -2.7353 1.1442 -0.7812
C -1.8319 1.6119 -0.1232
C -0.4756 0.9741 0.0221
C -0.5060 0.0823 1.2796
C 0.8410 -0.5973 1.4945
C 1.2391 -1.4094 0.2681
C 1.2824 -0.5268 -0.9778
C -0.0567 0.1473 -1.1936
O -0.9828 -0.8022 -1.5468
Br 0.1851 1.4587 -2.7083
H -1.9985 2.5289 0.4662
H 0.2610 1.7661 0.1715
H -1.2854 -0.6715 1.1523
H -0.7760 0.6905 2.1450
H 0.7913 -1.2374 2.3757
H 1.6012 0.1634 1.6932
H 2.2167 -1.8684 0.4158
H 0.5205 -2.2153 0.1126
H 2.0472 0.2427 -0.8679
H 1.5158 -1.1079 -1.8684
H -1.8533 -0.3741 -1.5294